Conformers of FC(F)(F)[C@@]12CCCC[C@@H]1C[C@@H](O[C@@H]1CCc3cc[nH]c3C1)CC2 (calculated, isolated molecules, atoms numbered as in the SMILES, hydrogens last, from a machine-learned potential, ±0.1 kcal/mol)

conformer,shape,energy above the lowest (kcal/mol)
1,F1-C2-C5-C6 -63°; C11-C12-O13-C14 -84°; C12-O13-C14-C15 -85°; C2 on C5 equatorial; C24 on C5 axial; C11 on C10 equatorial; C2 on C5 axial; C6 on C5 equatorial; C9 on C10 axial; O13 on C12 equatorial,0.00
2,F1-C2-C5-C6 56°; C11-C12-O13-C14 -163°; C12-O13-C14-C15 -165°; C2 on C5 equatorial; C24 on C5 axial; C11 on C10 equatorial; C2 on C5 axial; C6 on C5 equatorial; C9 on C10 axial; O13 on C12 equatorial,0.68
3,F1-C2-C5-C6 55°; C11-C12-O13-C14 -179°; C12-O13-C14-C15 -177°,3.32
4,F1-C2-C5-C6 177°; C11-C12-O13-C14 -168°; C12-O13-C14-C15 34°; C2 on C5 equatorial; C24 on C5 axial; C11 on C10 equatorial; C2 on C5 axial; C6 on C5 equatorial; C9 on C10 axial; O13 on C12 equatorial,3.71
5,F1-C2-C5-C6 64°; C11-C12-O13-C14 -169°; C12-O13-C14-C15 -171°,4.31